Computed tautomeric equilibria (gas phase, 298.15 K, ±1.7 to 4 kJ/mol):

tautomer A	tautomer B	ΔH (A to B) (kJ/mol)	ΔG (A to B) (kJ/mol)
C#Cc1cc(=S)cc(CN)[nH]1	C#Cc1cc(S)cc(CN)n1	-13.8	-16.6
C#CC1=NC(CN)=CC(=S)C1	C#Cc1cc(S)cc(CN)n1	-95.4	-94.7
CN(C)COC(=O)NC=CO	CN(C)COC(=O)NCC=O	-35.5	-36.3
CN(C)COC(O)=NC=CO	CN(C)COC(=O)NCC=O	-87.2	-90.7
CN(C)COC(O)=NCC=O	CN(C)COC(=O)NCC=O	-81.3	-79.9
O=Cc1c[nH]c(=O)cn1	O=Cc1cnc(O)cn1	-1.2	-0.9
O=CC1C=NC(=O)C=N1	O=Cc1cnc(O)cn1	-115.4	-111.8
O=C1C=NC(=CO)C=N1	O=Cc1cnc(O)cn1	-65.8	-65.5
OC(O)=C(CCl)c1cccs1	O=C(O)C(CCl)c1cccs1	-79.5	-78.3
C=C(O)C1=C(CF)C(S(C)(=O)=O)=C(SCNN)CC1=N	CC(=O)c1c(N)cc(SCNN)c(S(C)(=O)=O)c1CF	-175.0	-174.5
CC(=O)C1=C(CF)C(S(C)(=O)=O)=C(SCNN)CC1=N	CC(=O)c1c(N)cc(SCNN)c(S(C)(=O)=O)c1CF	-127.9	-120.7
C=C(O)c1c(N)cc(SCNN)c(S(C)(=O)=O)c1CF	CC(=O)c1c(N)cc(SCNN)c(S(C)(=O)=O)c1CF	-52.3	-52.9
COc1ccc2[nH]c(S(C)(=O)=O)nc2c1	COc1ccc2nc(S(C)(=O)=O)[nH]c2c1	-0.9	-0.8
CC(=O)NC1=NC(=S)CN1	CC(=O)Nc1nc(S)c[nH]1	-21.0	-22.0
C=C(O)Nc1nc(S)c[nH]1	CC(=O)Nc1nc(S)c[nH]1	-112.4	-113.6
CC(O)=NC1=NCC(=S)N1	CC(=O)Nc1nc(S)c[nH]1	-24.2	-29.3
C=C(O)NC1=NC(=S)CN1	CC(=O)Nc1nc(S)c[nH]1	-113.1	-118.4
C#CCNc1cccc(C(=N)O)c1	C#CCNc1cccc(C(N)=O)c1	-48.1	-49.2
COC(=O)CC(N)C=C(O)OC	COC(=O)CC(N)CC(=O)OC	-99.4	-100.6
COC(O)=CC(N)C=C(O)OC	COC(=O)CC(N)CC(=O)OC	-214.5	-212.7
C=CCCC(=O)CC(=O)C#CC	C=CCCC(=O)C=C(O)C#CC	-17.9	-12.7
C=CCC=C(O)CC(=O)C#CC	C=CCCC(=O)C=C(O)C#CC	-52.7	-50.0
C=CCC=C(O)C=C(O)C#CC	C=CCCC(=O)C=C(O)C#CC	-63.2	-63.3
C=CCCC(O)=CC(=O)C#CC	C=CCCC(=O)C=C(O)C#CC	-1.5	-0.2
C#CCNC=C[N+](=O)[O-]	C#CCN=CC[N+](=O)[O-]	23.0	19.8
C#CCN=CC=[N+]([O-])O	C#CCN=CC[N+](=O)[O-]	-16.4	-21.3
C#CCNC=C=[N+]([O-])O	C#CCN=CC[N+](=O)[O-]	-157.7	-154.8